**Computed conformers (gas phase, atoms numbered as in the SMILES, hydrogens last, machine-learned potential, ±0.1 kcal/mol)**

FC(F)(F)CCc1ccccc1

| conformer | shape | energy above the lowest (kcal/mol) |
| --- | --- | --- |
| 1 | F1-C2-C5-C6 60°; C2-C5-C6-C7 -180°; C5-C6-C7-C8 -89° | 0.00 |
| 2 | F1-C2-C5-C6 174°; C2-C5-C6-C7 73°; C5-C6-C7-C8 -105° | 1.33 |

CC(C)(NN)c1cccc([C@H](N)C(F)(F)F)c1

| conformer | shape | energy above the lowest (kcal/mol) |
| --- | --- | --- |
| 1 | C1-C2-N4-N5 -60°; C2-N4-N5-H25 32°; C1-C2-C6-C7 -18°; C9-C10-C11-N12 -145°; C10-C11-N12-H31 53° | 0.00 |
| 2 | C1-C2-N4-N5 -58°; C2-N4-N5-H25 34°; C1-C2-C6-C7 -15°; C9-C10-C11-N12 58°; C10-C11-N12-H31 -177° | 0.24 |
| 3 | C1-C2-N4-N5 -177°; C2-N4-N5-H25 34°; C1-C2-C6-C7 -72°; C9-C10-C11-N12 -125°; C10-C11-N12-H31 -59° | 0.30 |
| 4 | C1-C2-N4-N5 174°; C2-N4-N5-H25 -84°; C1-C2-C6-C7 -59°; C9-C10-C11-N12 55°; C10-C11-N12-H31 -176° | 0.85 |
| 5 | C1-C2-N4-N5 69°; C2-N4-N5-H25 -157°; C1-C2-C6-C7 180°; C9-C10-C11-N12 -129°; C10-C11-N12-H31 61° | 1.63 |

OB(O)Oc1noc(O)n1

| conformer | shape | energy above the lowest (kcal/mol) |
| --- | --- | --- |
| 1 | H11-O1-B2-O3 0°; O1-B2-O3-H12 -180°; O1-B2-O4-C5 179°; B2-O4-C5-N6 1°; O7-C8-O9-H13 -180°; hydrogen bond O3-H···N6 1.93 Å | 0.00 |
| 2 | H11-O1-B2-O3 -179°; O1-B2-O3-H12 0°; O1-B2-O4-C5 1°; B2-O4-C5-N6 177°; O7-C8-O9-H13 180°; hydrogen bond O1-H···N10 1.93 Å | 1.08 |
| 3 | H11-O1-B2-O3 0°; O1-B2-O3-H12 180°; O1-B2-O4-C5 179°; B2-O4-C5-N6 -179°; O7-C8-O9-H13 0°; hydrogen bond O3-H···N10 1.93 Å | 1.46 |
| 4 | H11-O1-B2-O3 -180°; O1-B2-O3-H12 0°; O1-B2-O4-C5 0°; B2-O4-C5-N6 -3°; O7-C8-O9-H13 0°; hydrogen bond O1-H···N6 1.93 Å | 1.81 |

C=CC[C@](O)(NC(C)=O)OC

| conformer | shape | energy above the lowest (kcal/mol) |
| --- | --- | --- |
| 1 | C1-C2-C3-C4 123°; C2-C3-C4-O5 67°; C3-C4-O5-H17 -166°; C3-C4-N6-C7 162°; C4-N6-C7-C8 175°; hydrogen bond O5-H···O9 1.84 Å | 0.00 |
| 2 | C1-C2-C3-C4 -117°; C2-C3-C4-O5 -175°; C3-C4-O5-H17 -71°; C3-C4-N6-C7 73°; C4-N6-C7-C8 -178°; hydrogen bond O5-H···O9 1.95 Å | 0.31 |
| 3 | C1-C2-C3-C4 -127°; C2-C3-C4-O5 58°; C3-C4-O5-H17 -163°; C3-C4-N6-C7 163°; C4-N6-C7-C8 166°; hydrogen bond O5-H···O9 1.81 Å | 1.74 |
| 4 | C1-C2-C3-C4 -124°; C2-C3-C4-O5 -55°; C3-C4-O5-H17 -71°; C3-C4-N6-C7 78°; C4-N6-C7-C8 176°; hydrogen bond O5-H···O9 1.91 Å | 2.26 |
| 5 | C1-C2-C3-C4 -115°; C2-C3-C4-O5 63°; C3-C4-O5-H17 -80°; C3-C4-N6-C7 93°; C4-N6-C7-C8 171°; hydrogen bond O5-H···O9 1.86 Å | 2.59 |